A relaxed molecule: calculated positions (Å); atoms in the order of the SMILES, hydrogens last

# O=C(Cc1ccncc1)C[N+](=O)[O-]

{"atoms": ["O", "C", "C", "C", "C", "C", "N", "C", "C", "C", "N", "O", "O", "H", "H", "H", "H", "H", "H", "H", "H"],
 "positions": [[1.91, -2.43, 0.4], [1.41, -1.35, 0.56], [-0.01, -1.18, 1.08], [-0.84, -0.37, 0.12], [-1.21, -0.9, -1.12], [-1.95, -0.12, -1.99], [-2.33, 1.14, -1.73], [-1.97, 1.64, -0.55], [-1.23, 0.94, 0.4], [2.21, -0.12, 0.13], [1.93, 1.1, 0.94], [1.83, 0.95, 2.15], [1.84, 2.16, 0.34], [-0.41, -2.18, 1.2], [0.03, -0.69, 2.05], [-0.94, -1.91, -1.39], [-2.26, -0.51, -2.95], [-2.28, 2.66, -0.35], [-0.97, 1.4, 1.34], [2.0, 0.12, -0.9], [3.26, -0.34, 0.26]]}